## Calculated tautomeric equilibria (isolated molecules, 298.15 K, ±0.5 kcal/mol)

tautomer A: tautomer B; ΔH (A to B) (kcal/mol); ΔG (A to B) (kcal/mol); B at equilibrium (%)
- C#CCC(CC(C)(C)C)OC(=C)O: C#CCC(CC(C)(C)C)OC(C)=O; -25.9; -26.6; >99
- CN(C)C1=CC=CC(=O)C1: CN(C)c1cccc(O)c1; -13.4; -13.1; >99